**Reaction enthalpies from bond strengths, computed (isolated molecules, 298.15 K, bond dissociation enthalpies in kJ/mol, ±2 kJ/mol)**

CC(CCO)C1CC1 + C (methane) → CC1CC1 (methylcyclopropane) + CCCCO (1-butanol); broken C-C in CC(CCO)C1CC1 407, C-H in C (methane) 438; formed C-C in CC1CC1 (methylcyclopropane) 412, C-H in CCCCO (1-butanol) 412; ΔH 845 - 824 = 21 kJ/mol

CC(CCO)N(C)C + Br (hydrogen bromide) → CN(C)C(C)(Br)CCO + [H][H] (hydrogen); broken C-H in CC(CCO)N(C)C 388, Br-H in Br (hydrogen bromide) 365; formed C-Br in CN(C)C(C)(Br)CCO 292, H-H in [H][H] (hydrogen) 435; ΔH 753 - 727 = 26 kJ/mol